**Isomers (computed, isolated molecules, 298.15 K, from a machine-learned potential, ±0.9 kJ/mol)**

**C11H18O**

| isomer | ΔH relative to the lowest isomer listed (kJ/mol) |
| --- | --- |
| C=C(C)/C=C/OCC(=C)C(C)C | 0.0 |
| C=C(C)/C=C\OCC(=C)C(C)C | 6.1 |

**C6H12O2**

| isomer | ΔH relative to the lowest isomer listed (kJ/mol) |
| --- | --- |
| CC[C@H]1O[C@@H]1CCO | 0.0 |
| CC[C@H]1O[C@H]1CCO | 4.8 |

**C11H20N2S**

| isomer | ΔH relative to the lowest isomer listed (kJ/mol) |
| --- | --- |
| C1CC[C@H]2S[C@H]3NCC[C@H]3NC[C@H]2C1 | 0.0 |
| C1CC[C@H]2S[C@H]3NCC[C@@H]3NC[C@@H]2C1 | 12.7 |
| C1CC[C@H]2S[C@H]3NCC[C@@H]3NC[C@H]2C1 | 16.2 |
| C1CC[C@H]2S[C@H]3NCC[C@H]3NC[C@@H]2C1 | 27.5 |